Acidities, computed (isolated molecules, 298.15 K, ±2 kJ/mol)

C#CCCC(O)C#N

ion formed: atom, deprotonation enthalpy (kJ/mol)
C#CCCC([O-])C#N: O, 1469.3
[C-]#CCCC(O)C#N: C, 1520.4
C#CCC[C-](O)C#N: C, 1551.3

O=C(CCCCO)OO

O=C([CH-]CCCO)OO: C, 1456.2
O=C(CCCCO)O[O-]: O, 1471.1
O=C(CCCC[O-])OO: O, 1525.0

C#CCNC(=O)CCN

C#CC[N-]C(=O)CCN: N, 1472.3
C#CCNC(=O)[CH-]CN: C, 1544.1
[C-]#CCNC(=O)CCN: C, 1547.0